Bond strengths (computed, gas phase, 298.15 K, some bonds left out, ±0.02 eV)

O=C=C(Cl)CBr:

bond: radicals formed | bond dissociation enthalpy (eV)
- C-H: O=C=C(Cl)[CH]Br + hydrogen atom, [H] | 3.955
- C-C: O=C=[C]Cl + [CH2]Br | 3.884
- C-Cl: O=C=[C]CBr + chlorine atom, [Cl] | 3.402
- C-Br: [CH2]C(Cl)=C=O + bromine atom, [Br] | 2.526

CC1(NO)CNCC1F:

- C-F: CC1(NO)[CH]CNC1 + fluorine atom, [F] | 4.878
- C-H: [CH2]C1(NO)CNCC1F + hydrogen atom, [H] | 4.441
- C-H: CC1(NO)CNC[C]1F + hydrogen atom, [H] | 4.369
- N-H: CC1(NO)C[N]CC1F + hydrogen atom, [H] | 4.021
- C-H: CC1(NO)[CH]NCC1F + hydrogen atom, [H] | 3.971
- C-H: CC1(NO)CN[CH]C1F + hydrogen atom, [H] | 3.842
- C-C: methyl radical, [CH3] + ON[C]1CNCC1F | 3.673
- N-H: CC1([N]O)CNCC1F + hydrogen atom, [H] | 3.572
- O-H: CC1(N[O])CNCC1F + hydrogen atom, [H] | 3.245
- C-N: C[C]1CNCC1F + [NH]O | 2.968
- N-O: CC1([NH])CNCC1F + hydroxyl radical, [OH] | 2.772

C#Cc1nc(N)cc(C(N)=O)n1:

- C-H: [C]#Cc1nc(N)cc(C(N)=O)n1 + hydrogen atom, [H] | 5.806
- C-C: [C]#C + NC(=O)c1cc(N)n[c]n1 | 5.770
- C-H: C#Cc1nc(N)[c]c(C(N)=O)n1 + hydrogen atom, [H] | 5.069
- C-N: C#Cc1n[c]cc(C(N)=O)n1 + amino radical, [NH2] | 4.749
- C-N: C#Cc1nc(N)cc([C]=O)n1 + amino radical, [NH2] | 4.629
- N-H: C#Cc1nc([NH])cc(C(N)=O)n1 + hydrogen atom, [H] | 4.455
- C-C: C#Cc1n[c]cc(N)n1 + N[C]=O | 4.352